Conformers (calculated, gas phase, atoms numbered as in the SMILES, hydrogens last, ±0.1 kcal/mol)

C#CCC(=S)OCCO:

| conformer | shape | energy above the lowest (kcal/mol) |
| --- | --- | --- |
| 1 | C2-C3-C4-S5 133°; C3-C4-O6-C7 177°; C4-O6-C7-C8 -172°; O6-C7-C8-O9 62°; C7-C8-O9-H17 -57° | 0.00 |
| 2 | C2-C3-C4-S5 115°; C3-C4-O6-C7 168°; C4-O6-C7-C8 -84°; O6-C7-C8-O9 -58°; C7-C8-O9-H17 63° | 0.33 |
| 3 | C2-C3-C4-S5 132°; C3-C4-O6-C7 -178°; C4-O6-C7-C8 -177°; O6-C7-C8-O9 -63°; C7-C8-O9-H17 63° | 0.54 |
| 4 | C2-C3-C4-S5 121°; C3-C4-O6-C7 179°; C4-O6-C7-C8 91°; O6-C7-C8-O9 63°; C7-C8-O9-H17 -60° | 1.75 |
| 5 | C2-C3-C4-S5 122°; C3-C4-O6-C7 179°; C4-O6-C7-C8 98°; O6-C7-C8-O9 -59°; C7-C8-O9-H17 -38° | 1.93 |

C#CCC(=S)OCS:

| conformer | shape | energy above the lowest (kcal/mol) |
| --- | --- | --- |
| 1 | C2-C3-C4-S5 -113°; C3-C4-O6-C7 -178°; C4-O6-C7-S8 81°; O6-C7-S8-H14 -81° | 0.00 |
| 2 | C2-C3-C4-S5 118°; C3-C4-O6-C7 -179°; C4-O6-C7-S8 78°; O6-C7-S8-H14 83° | 0.67 |
| 3 | C2-C3-C4-S5 113°; C3-C4-O6-C7 177°; C4-O6-C7-S8 177°; O6-C7-S8-H14 75° | 1.61 |
| 4 | C2-C3-C4-S5 108°; C3-C4-O6-C7 177°; C4-O6-C7-S8 -178°; O6-C7-S8-H14 -77° | 1.85 |
| 5 | C2-C3-C4-S5 119°; C3-C4-O6-C7 179°; C4-O6-C7-S8 180°; O6-C7-S8-H14 -170° | 4.53 |

C#CCC(=S)OCc1ccc(F)cc1:

| conformer | shape | energy above the lowest (kcal/mol) |
| --- | --- | --- |
| 1 | C2-C3-C4-S5 111°; C3-C4-O6-C7 172°; C4-O6-C7-C8 -78°; O6-C7-C8-C9 130° | 0.00 |
| 2 | C2-C3-C4-S5 121°; C3-C4-O6-C7 177°; C4-O6-C7-C8 -176°; O6-C7-C8-C9 55° | 0.12 |
| 3 | C2-C3-C4-S5 117°; C3-C4-O6-C7 -180°; C4-O6-C7-C8 83°; O6-C7-C8-C9 -120° | 0.36 |
| 4 | C2-C3-C4-S5 141°; C3-C4-O6-C7 -175°; C4-O6-C7-C8 86°; O6-C7-C8-C9 -115° | 0.41 |
| 5 | C2-C3-C4-S5 -113°; C3-C4-O6-C7 13°; C4-O6-C7-C8 72°; O6-C7-C8-C9 34° | 6.34 |

C#CCCC(=S)OCC=C:

| conformer | shape | energy above the lowest (kcal/mol) |
| --- | --- | --- |
| 1 | C2-C3-C4-C5 178°; C3-C4-C5-S6 100°; C4-C5-O7-C8 178°; C5-O7-C8-C9 179°; O7-C8-C9-C10 124° | 0.00 |
| 2 | C2-C3-C4-C5 -179°; C3-C4-C5-S6 -99°; C4-C5-O7-C8 -178°; C5-O7-C8-C9 178°; O7-C8-C9-C10 123° | 0.07 |
| 3 | C2-C3-C4-C5 -63°; C3-C4-C5-S6 -75°; C4-C5-O7-C8 -177°; C5-O7-C8-C9 176°; O7-C8-C9-C10 -5° | 0.11 |
| 4 | C2-C3-C4-C5 -179°; C3-C4-C5-S6 -101°; C4-C5-O7-C8 -178°; C5-O7-C8-C9 -180°; O7-C8-C9-C10 0° | 0.20 |
| 5 | C2-C3-C4-C5 178°; C3-C4-C5-S6 94°; C4-C5-O7-C8 176°; C5-O7-C8-C9 -85°; O7-C8-C9-C10 -116° | 0.30 |

C#CCCC(=S)OCCN:

| conformer | shape | energy above the lowest (kcal/mol) |
| --- | --- | --- |
| 1 | C2-C3-C4-C5 64°; C3-C4-C5-S6 79°; C4-C5-O7-C8 175°; C5-O7-C8-C9 -167°; O7-C8-C9-N10 63° | 0.00 |
| 2 | C2-C3-C4-C5 57°; C3-C4-C5-S6 -152°; C4-C5-O7-C8 -178°; C5-O7-C8-C9 168°; O7-C8-C9-N10 -68° | 0.36 |
| 3 | C2-C3-C4-C5 -59°; C3-C4-C5-S6 134°; C4-C5-O7-C8 179°; C5-O7-C8-C9 -107°; O7-C8-C9-N10 62° | 0.60 |
| 4 | C2-C3-C4-C5 -178°; C3-C4-C5-S6 -99°; C4-C5-O7-C8 -178°; C5-O7-C8-C9 180°; O7-C8-C9-N10 65° | 0.69 |
| 5 | C2-C3-C4-C5 -58°; C3-C4-C5-S6 128°; C4-C5-O7-C8 178°; C5-O7-C8-C9 178°; O7-C8-C9-N10 -63° | 1.00 |

C#CCCC(=S)OCOC(F)(F)F:

| conformer | shape | energy above the lowest (kcal/mol) |
| --- | --- | --- |
| 1 | C2-C3-C4-C5 -59°; C3-C4-C5-S6 -70°; C4-C5-O7-C8 -176°; C5-O7-C8-O9 -179°; O7-C8-O9-C10 -90° | 0.00 |
| 2 | C2-C3-C4-C5 179°; C3-C4-C5-S6 100°; C4-C5-O7-C8 175°; C5-O7-C8-O9 -79°; O7-C8-O9-C10 -73° | 0.02 |
| 3 | C2-C3-C4-C5 -60°; C3-C4-C5-S6 120°; C4-C5-O7-C8 173°; C5-O7-C8-O9 -79°; O7-C8-O9-C10 -81° | 0.06 |
| 4 | C2-C3-C4-C5 59°; C3-C4-C5-S6 -127°; C4-C5-O7-C8 -179°; C5-O7-C8-O9 179°; O7-C8-O9-C10 92° | 0.16 |
| 5 | C2-C3-C4-C5 180°; C3-C4-C5-S6 107°; C4-C5-O7-C8 177°; C5-O7-C8-O9 180°; O7-C8-O9-C10 89° | 0.16 |